## Computed electron affinities of radicals (gas phase, 298.15 K, from a machine-learned potential, ±0.02 eV)

radical: anion, electron affinity (eV)
- N#C[CH]OC(=O)CC(F)(F)F: N#C[CH-]OC(=O)CC(F)(F)F, 2.166
- N#CCOC(=O)[CH]C(F)(F)F: N#CCOC(=O)[CH-]C(F)(F)F, 3.256
- N#C[CH]OC(=O)CC(N)=O: N#C[CH-]OC(=O)CC(N)=O, 2.124
- N#CCOC(=O)[CH]C(N)=O: N#CCOC(=O)[CH-]C(N)=O, 3.202
- N#CCOC(=O)CC([NH])=O: N#CCOC(=O)CC([NH-])=O, 3.533